Heats of reaction, calculated (isolated molecules, 298.15 K, ±0.8 kcal/mol)

reaction: type | heat of reaction (kcal/mol) | Gibbs energy of reaction (kcal/mol)
- Cc1ccc(COC(=O)CO)cc1 + ClCl (chlorine) = Cc1ccc(COC(=O)CO)c(Cl)c1 + Cl (hydrogen chloride): chlorination of the aromatic ring | -29.4 | -28.6
- Cc1ccc(COC(=O)CO)cc1 + ClCl (chlorine) = Cc1ccc(COC(=O)C(O)Cl)cc1 + Cl (hydrogen chloride): chlorination of a saturated carbon | -30.2 | -29.0
- Cc1ccc(COC(=O)CO)cc1 + O[N+](=O)[O-] (nitric acid) = Cc1ccc(COC(=O)CO)c([N+](=O)[O-])c1 + O (water): nitration of the aromatic ring with nitric acid | -27.8 | -26.0
- Cc1ccc(COC(=O)CO)cc1 + C (methane) = CC(=O)OCc1ccc(C)cc1 + CO (methanol): exchange of groups with methane | 5.5 | 2.8
- O=C(OC[N+](=O)[O-])C(O)C1CC1 + 3 [H][H] (hydrogen) = NCOC(=O)C(O)C1CC1 + 2 O (water): reduction of the nitro group with hydrogen | -111.7 | -108.8
- O=C(OC[N+](=O)[O-])C(O)C1CC1 + ClCl (chlorine) = O=C(OC(Cl)[N+](=O)[O-])C(O)C1CC1 + Cl (hydrogen chloride): chlorination of a saturated carbon | -22.7 | -22.0
- O=C(OC[N+](=O)[O-])C(O)C1CC1 + O (water) = O=C(O)C(O)C1CC1 + O=[N+]([O-])CO: hydrolysis of the C(=O)-O bond | -0.5 | -2.4
- O=C(OC[N+](=O)[O-])C(O)C1CC1 = O=C(OC[N+](=O)[O-])C(=O)C1CC1 + [H][H] (hydrogen): loss of hydrogen from the alcohol | 19.4 | 10.5
- Cc1nsc(C=Cc2cc(N)ccn2)n1 + C=CC=C (1,3-butadiene) = Cc1nsc(C2CC=CCC2c2cc(N)ccn2)n1: Diels-Alder reaction with 1,3-butadiene | -37.2 | -21.9
- Cc1nsc(C=Cc2cc(N)ccn2)n1 + ClCl (chlorine) = Nc1ccnc(C=Cc2nc(CCl)ns2)c1 + Cl (hydrogen chloride): chlorination of a saturated carbon | -24.8 | -23.8
- Cc1nsc(C=Cc2cc(N)ccn2)n1 + O[N+](=O)[O-] (nitric acid) = Cc1nsc(C=Cc2cc(N)cc([N+](=O)[O-])n2)n1 + O (water): nitration of the aromatic ring with nitric acid | -29.6 | -27.9
- Cc1nsc(C=Cc2cc(N)ccn2)n1 + Br (hydrogen bromide) = Cc1nsc(CC(Br)c2cc(N)ccn2)n1: addition of hydrogen bromide to the C=C bond | -12.1 | -0.9